# Bond strengths (computed, gas phase, 298.15 K, ±0.02 eV)

## N#CCC1C=C1C(F)F

bond	radicals formed	bond dissociation enthalpy (eV)
C-C	[C]#N + [CH2]C1C=C1C(F)F	5.058
C-C	[CH2]C#N + FC(F)C1=C[CH]1	3.653
C-C	N#CCC1[C]=C1 + F[CH]F	4.386
C-F	N#CCC1C=C1[CH]F + fluorine atom, [F]	4.413
C-H	N#C[CH]C1C=C1C(F)F + hydrogen atom, [H]	3.894
C-H	N#CC[C]1C=C1C(F)F + hydrogen atom, [H]	4.382
C-H	N#CCC1[C]=C1C(F)F + hydrogen atom, [H]	4.809
C-H	N#CCC1C=C1[C](F)F + hydrogen atom, [H]	3.843

## O=[N+]([O-])c1ccc(C[SiH2]Br)cc1

bond	radicals formed	bond dissociation enthalpy (eV)
C-C	O=[N+]([O-])c1cc[c]cc1 + [CH2][SiH2]Br	4.449
C-Si	[CH2]c1ccc([N+](=O)[O-])cc1 + [SiH2]Br	3.316
Br-Si	O=[N+]([O-])c1ccc(C[SiH2])cc1 + bromine atom, [Br]	4.154
C-H	O=[N+]([O-])c1[c]cc(C[SiH2]Br)cc1 + hydrogen atom, [H]	5.011
C-H	O=[N+]([O-])c1c[c]c(C[SiH2]Br)cc1 + hydrogen atom, [H]	4.915
C-H	O=[N+]([O-])c1ccc([CH][SiH2]Br)cc1 + hydrogen atom, [H]	3.854
Si-H	O=[N+]([O-])c1ccc(C[SiH]Br)cc1 + hydrogen atom, [H]	3.965
C-N	O=[N+][O-] + Br[SiH2]Cc1cc[c]cc1	3.212

## CCc1cccc(C(C)C)c1

bond	radicals formed	bond dissociation enthalpy (eV)
C-C	methyl radical, [CH3] + [CH2]c1cccc(C(C)C)c1	3.356
C-C	ethyl radical, [CH2]C + CC(C)c1c[c]ccc1	4.418
C-C	CCc1c[c]ccc1 + isopropyl radical, C[CH]C	4.357
C-C	C[CH]c1cccc(CC)c1 + methyl radical, [CH3]	3.319
C-H	[CH2]Cc1cccc(C(C)C)c1 + hydrogen atom, [H]	4.413
C-H	C[CH]c1cccc(C(C)C)c1 + hydrogen atom, [H]	3.789
C-H	CCc1[c]ccc(C(C)C)c1 + hydrogen atom, [H]	4.889
C-H	CCc1c[c]cc(C(C)C)c1 + hydrogen atom, [H]	4.867
C-H	CCc1cc[c]c(C(C)C)c1 + hydrogen atom, [H]	4.866
C-H	CCc1cccc([C](C)C)c1 + hydrogen atom, [H]	3.773
C-H	[CH2]C(C)c1cccc(CC)c1 + hydrogen atom, [H]	4.402
C-H	CCc1[c]c(C(C)C)ccc1 + hydrogen atom, [H]	4.846

## C1CC(C[SiH2]C2CCC2)C1

bond	radicals formed	bond dissociation enthalpy (eV)
C-C	[CH]1CCC1 + [CH2][SiH2]C1CCC1	3.819
C-Si	[CH2]C1CCC1 + [SiH2]C1CCC1	3.746
C-Si	[SiH2]CC1CCC1 + [CH]1CCC1	3.740
C-H	[CH]1CC(C[SiH2]C2CCC2)C1 + hydrogen atom, [H]	4.343
C-H	[CH]1CCC1C[SiH2]C1CCC1 + hydrogen atom, [H]	4.357
C-H	C1C[C](C[SiH2]C2CCC2)C1 + hydrogen atom, [H]	4.173
C-H	[CH]([SiH2]C1CCC1)C1CCC1 + hydrogen atom, [H]	4.189
Si-H	C1CC(C[SiH]C2CCC2)C1 + hydrogen atom, [H]	4.015
C-H	C1C[C]([SiH2]CC2CCC2)C1 + hydrogen atom, [H]	4.105
C-H	[CH]1CCC1[SiH2]CC1CCC1 + hydrogen atom, [H]	4.258
C-H	[CH]1CC([SiH2]CC2CCC2)C1 + hydrogen atom, [H]	4.312